**Geometry (computed, gas phase, Å, at the energy minimum)**

CC(C)(C)/C=C\C[SiH3], C7H16Si

Rotational constants (GHz): 3.121, 0.825, 0.796

24
CC(C)(C)/C=C\C[SiH3]
C 1.0373 0.4277 0.5097
H 0.1459 -3.0543 -0.8997
H -0.2752 -0.2178 -1.8506
H -1.0256 1.5390 -1.0152
H -0.3802 2.7397 0.0990
C -0.9832 1.8342 0.0317
H 0.0230 0.4584 3.0259
C 0.7658 -0.5335 -1.8523
C -1.2770 -0.5219 0.8447
H 0.2329 2.1179 2.4574
H 0.2112 -2.8274 -3.2924
H -1.3917 1.4641 2.6935
C -0.3817 1.2220 2.3605
H 2.5887 -0.1906 -0.7025
H -1.3571 -0.9156 -0.1666
C 1.5116 -0.0733 -0.6380
C -0.3948 0.7276 0.9130
H -2.2843 -0.2849 1.1917
Si 0.8427 -2.4025 -2.0256
H 1.7831 0.6758 1.2583
H -1.9976 2.0733 0.3562
H 2.2541 -2.8374 -2.0289
H -0.8744 -1.3119 1.4787
H 1.2266 -0.1086 -2.7483

CC(C)(C)/C=C/Cc1ccc(C(F)(F)F)cc1, C14H17F3

Rotational constants (GHz): 1.164, 0.155, 0.147

34
CC(C)(C)/C=C/Cc1ccc(C(F)(F)F)cc1
C 2.4742 -0.8747 -3.5322
H -0.2585 1.0780 3.6410
H 0.6891 -2.6133 -2.3770
C -2.7842 0.9616 4.5871
F -4.0016 1.4871 4.7632
H -0.5169 -1.0919 -1.0730
F -2.8393 -0.3005 5.0417
C -0.9909 1.0510 2.8474
H 1.6006 -1.0473 -4.1608
H 1.3191 -2.5328 -0.7265
C -0.5872 1.0553 1.5207
C -3.2942 0.9881 2.1395
H -0.5725 1.9848 -1.1757
H 3.1424 -0.8574 -0.1437
C -2.8780 0.9956 0.8127
H 1.4585 1.0886 -1.8888
H 3.7720 0.2314 -1.3847
H 2.3363 -3.1412 -2.0332
C 3.3660 -0.7654 -1.2067
H 3.2414 -1.6027 -3.7995
H 2.8607 0.1212 -3.7530
H -4.3467 0.9665 2.3812
C 1.5756 -2.4029 -1.7782
H -1.9497 0.9788 -1.5964
C 1.1072 0.0722 -1.7179
C -1.0693 1.0380 -0.9530
C 2.1093 -1.0020 -2.0499
H 4.1365 -1.4947 -1.4605
C -0.1334 -0.0947 -1.2595
H 0.4675 1.0740 1.2797
C -2.3482 1.0174 3.1549
H -3.6163 0.9790 0.0220
C -1.5251 1.0303 0.4867
F -1.9444 1.6226 5.3923

CC(C)(C)C/C=C\C(F)(F)F, C8H13F3

Rotational constants (GHz): 2.187, 0.557, 0.541

24
CC(C)(C)C/C=C\C(F)(F)F
H 1.2838 0.4244 -0.5247
C 0.0908 -0.8750 0.7151
H -1.5076 -0.3023 -1.6265
H -1.9434 -1.5039 0.2434
C -0.7582 1.6058 -1.8131
F -0.0694 3.8099 -2.1261
C -0.9977 -1.9364 0.5697
F 0.5746 2.8528 -0.3070
H 0.8587 -1.1034 -1.2769
H 1.7026 -2.3284 0.6620
C -0.3907 0.2341 1.6462
C 0.3056 2.6362 -1.6041
H -1.1748 -2.4263 1.5277
H -1.6250 1.9606 -2.3502
H 1.1326 -1.9389 2.2870
H 2.1448 -0.7895 1.4085
C 0.4701 -0.2873 -0.6594
H -0.6474 -0.1773 2.6233
H -0.7043 -2.7029 -0.1499
C 1.3431 -1.5212 1.3019
C -0.6678 0.3428 -1.3964
F 1.4701 2.3049 -2.1827
H -1.2740 0.7324 1.2460
H 0.3837 0.9888 1.7861

CC(C)(C)C/C=C/C(F)F, C8H14F2

Rotational constants (GHz): 2.911, 0.502, 0.483

24
CC(C)(C)C/C=C/C(F)F
C 1.3271 1.6843 -0.9377
H -1.7371 1.1123 0.9358
H 1.8722 -0.2573 -0.4356
H -0.1759 0.7365 1.6645
C -0.0507 -1.9046 0.9208
C 2.6814 2.2440 -0.7127
H -2.7776 -1.8078 0.8166
C -1.1266 0.3073 1.3486
H 0.1261 -2.7003 0.1949
H -0.1797 -1.0525 -1.6774
C 1.0625 0.3923 -0.7543
H -0.9557 0.5011 -1.3947
H 0.5688 2.3878 -1.2600
C -2.2784 -1.3934 -0.0601
F 3.1419 2.8518 -1.8421
H -0.5420 -2.3448 1.7892
H -1.6336 -0.0815 2.2324
C -0.9237 -0.8038 0.3226
F 2.6440 3.2108 0.2483
H 3.4125 1.4958 -0.4095
H -2.9286 -0.6297 -0.4892
C -0.2781 -0.2352 -0.9563
H -2.1638 -2.1929 -0.7937
H 0.9149 -1.5202 1.2496

CC(C)(C)C/C=C\C1CC1, C10H18

Rotational constants (GHz): 2.628, 0.649, 0.614

28
CC(C)(C)C/C=C\C1CC1
H -1.3711 -0.7279 -0.3256
C 0.5210 -0.9927 -1.3138
H 2.3685 -1.3210 -0.2164
C 0.1068 -0.9044 1.2138
C 0.7673 0.5068 -1.4560
C -0.1303 -1.5209 -2.5887
H -2.7448 2.4651 2.3222
H 2.5023 -1.5733 -1.9567
H 1.4574 0.7028 -2.2781
C 1.8503 -1.7099 -1.0928
H -1.5484 1.2038 0.5486
H -1.5964 1.8101 3.5749
H 1.6969 -2.7813 -0.9517
H 0.3189 0.3382 2.8726
C -1.0281 1.3216 1.4871
C -0.4384 -1.2632 -0.1361
H 0.3343 2.8437 2.3544
H -1.0960 -1.0422 -2.7598
H -0.6837 -2.3292 -0.1430
H -0.2936 -2.5980 -2.5252
C -1.7509 2.1127 2.5499
H 0.7866 -1.6182 1.6643
H 0.5019 -1.3254 -3.4562
C -0.5980 2.7311 1.8215
H -0.1645 1.0354 -1.6657
H 1.1943 0.9234 -0.5437
H -0.8060 3.5022 1.0962
C -0.1562 0.2109 1.9040